Geometry, computed (gas phase, Å, at the energy minimum):

**C#CCC(=S)OCc1ccc(C#N)cc1, C12H9NOS**

Rotational constants (GHz): 0.935, 0.306, 0.267

24
C12H9NOS
H -3.00 -2.61 -2.03
C -2.63 -2.23 0.17
H 1.23 -0.42 2.33
C -2.82 -2.43 -1.00
H -3.28 -1.52 2.04
C 0.54 -0.02 -0.96
H 0.14 0.78 -2.91
H 2.39 3.30 -0.28
H 2.23 1.59 1.49
C 1.13 0.20 0.28
C 0.61 0.94 -1.95
C -2.40 -1.97 1.59
C -1.22 -1.05 1.81
O -0.12 -1.61 1.31
H 1.87 -1.61 1.17
S -1.32 0.39 2.55
C 1.88 2.37 -0.47
C 1.79 1.40 0.52
H -2.19 -2.91 2.11
C 1.28 2.14 -1.71
C 1.10 -0.86 1.35
N 1.42 3.95 -3.56
C 1.36 3.14 -2.73
H 0.00 -0.95 -1.14

**C=CC[C@@H]1CC=CCC1, C9H14**

Rotational constants (GHz): 3.643, 0.940, 0.793

23
C9H14
H 0.54 2.51 -0.07
C -1.19 0.87 -2.32
C -0.24 1.75 -0.19
H -1.64 1.06 -3.29
H -0.11 0.18 2.11
C 0.35 0.36 0.02
H -0.28 -1.69 -0.21
H 1.76 -2.98 2.63
C 0.78 0.17 1.48
H 2.47 -1.20 1.15
H 1.24 0.28 -0.61
H -0.97 1.96 0.60
H 0.24 -2.02 3.08
H 1.39 1.02 1.77
C 1.16 -2.08 2.51
C -0.89 1.91 -1.53
H -0.09 -0.94 -2.51
C 1.54 -1.10 1.70
H -1.58 -0.55 0.12
C -0.93 -0.55 -1.93
H -1.79 -1.17 -2.21
H -1.12 2.91 -1.86
C -0.65 -0.69 -0.44

**Cc1ccc(C(=O)O)c(OC(=O)c2cccc(Cl)c2)c1, C15H11ClO4**

Rotational constants (GHz): 0.562, 0.160, 0.150

31
C15H11ClO4
H -3.76 1.52 -1.51
O 0.17 -0.09 0.51
C 0.01 -1.16 -0.32
H -0.61 -1.41 2.34
H -0.84 -5.68 -0.15
H 3.15 4.68 -0.33
O -2.92 2.00 -1.50
C -0.43 -3.58 -0.27
H -1.25 3.59 -1.77
C -0.71 1.80 -0.75
C -1.00 -3.52 2.44
C -0.79 -4.75 0.39
C 1.60 1.72 0.01
C -0.36 -2.38 0.43
H 0.97 4.63 -1.58
C 3.21 3.60 -0.42
H 3.79 3.37 -1.31
H -1.35 -5.63 2.28
C 0.80 3.65 -1.16
C 0.35 1.14 -0.10
C 1.85 2.98 -0.52
H 2.37 1.17 0.52
C -1.07 -4.73 1.75
H -0.21 -3.58 -1.33
Cl -1.36 -3.49 4.13
C -0.65 -2.34 1.80
O 0.19 -1.11 -1.50
H 3.76 3.21 0.44
C -0.45 3.07 -1.27
C -2.06 1.20 -0.85
O -2.39 0.13 -0.41

**FC(F)(F)C1=C[C@@H](c2cccs2)C1, C9H7F3S**

Rotational constants (GHz): 1.958, 0.338, 0.317

20
C9H7F3S
S -1.19 0.98 -1.33
C 1.96 0.09 0.40
F 3.71 1.62 0.58
H -3.32 1.30 -2.46
H -0.32 -0.86 1.77
C -3.46 -0.01 -0.69
H -2.79 -1.14 1.10
C 0.99 0.75 1.04
H 1.45 -2.06 0.56
F 4.21 -0.48 0.65
H 0.92 -1.30 -0.97
H -4.51 -0.24 -0.69
C 3.38 0.42 0.11
C -2.53 -0.49 0.28
C -1.26 -0.04 0.06
C 1.12 -1.13 0.09
C -2.87 0.79 -1.62
C -0.03 -0.36 0.84
H 0.93 1.72 1.51
F 3.62 0.42 -1.21

**ClC/N=C/C=C/Oc1ccccc1, C10H10ClNO**

Rotational constants (GHz): 1.521, 0.238, 0.225

23
C10H10ClNO
H -2.77 -0.13 0.05
H -2.41 1.68 1.53
C -1.17 3.42 2.81
H -0.14 -0.34 -3.05
C -1.71 -0.21 -0.11
C 0.64 -2.26 -0.36
H 2.55 -3.16 0.01
C -0.09 -1.47 -1.24
H 3.58 -2.25 -2.05
C 1.80 -1.24 -2.68
C 2.55 -2.03 -1.82
C -1.32 1.64 1.37
Cl -0.69 3.13 4.51
C 1.97 -2.54 -0.66
C 0.47 -0.95 -2.39
C -0.83 0.62 0.48
H -0.82 4.42 2.57
H 0.23 0.55 0.32
H 0.17 -2.65 0.53
N -0.53 2.46 1.95
O -1.44 -1.22 -0.97
H 2.24 -0.85 -3.58
H -2.26 3.38 2.79

**ClC/N=C\C=C/Oc1ccccc1, C10H10ClNO**

Rotational constants (GHz): 2.424, 0.229, 0.214

23
C10H10ClNO
C -1.14 -1.68 0.85
H 3.98 2.22 -1.07
N 2.42 3.21 -0.03
H 4.36 3.83 -0.39
C 1.59 2.24 -0.06
C -3.55 -1.55 -0.54
H 1.09 -1.15 -0.43
C 3.82 2.91 -0.24
C -3.35 -2.54 0.42
C -2.15 -2.60 1.11
H -2.68 0.15 -1.55
H -1.99 -3.36 1.86
Cl 4.57 2.14 1.21
H -4.49 -1.49 -1.08
C -2.55 -0.63 -0.81
H -0.22 -1.70 1.41
O -0.41 0.26 -0.41
C 1.87 0.82 -0.23
C 0.89 -0.09 -0.34
C -1.35 -0.70 -0.12
H -4.13 -3.26 0.63
H 0.54 2.51 0.05
H 2.88 0.46 -0.23